**Enthalpies of homolysis (computed, gas phase, 298.15 K, some bonds left out, from a machine-learned potential, ±2 kJ/mol)**

CN(C)C1CC(S)CO1

| bond | radicals formed | enthalpy of homolysis (kJ/mol) |
| --- | --- | --- |
| C-H | CN(C)C1[CH]C(S)CO1 + [H] (hydrogen atom) | 411 |
| C-H | [CH2]N(C)C1CC(S)CO1 + [H] (hydrogen atom) | 394 |
| C-H | CN(C)C1CC(S)[CH]O1 + [H] (hydrogen atom) | 392 |
| C-H | CN(C)C1C[C](S)CO1 + [H] (hydrogen atom) | 389 |
| C-H | CN(C)[C]1CC(S)CO1 + [H] (hydrogen atom) | 386 |
| S-H | CN(C)C1CC([S])CO1 + [H] (hydrogen atom) | 358 |
| C-N | [CH3] (methyl radical) + C[N]C1CC(S)CO1 | 336 |
| C-N | C[N]C + SC1C[CH]OC1 | 333 |
| C-S | CN(C)C1C[CH]CO1 + [SH] (sulfanyl radical) | 305 |

C#CCCC(O)(O)Br

| bond | radicals formed | enthalpy of homolysis (kJ/mol) |
| --- | --- | --- |
| C-H | [C]#CCCC(O)(O)Br + [H] (hydrogen atom) | 559 |
| C-C | [C]#C + [CH2]CC(O)(O)Br | 519 |
| C-H | C#CC[CH]C(O)(O)Br + [H] (hydrogen atom) | 420 |
| C-O | C#CCC[C](O)Br + [OH] (hydroxyl radical) | 413 |
| C-H | C#C[CH]CC(O)(O)Br + [H] (hydrogen atom) | 376 |
| C-C | C#CC[CH2] + O[C](O)Br | 376 |
| C-C | C#C[CH2] + [CH2]C(O)(O)Br | 330 |
| C-Br | C#CCC[C](O)O + [Br] (bromine atom) | 289 |

OCCCBr

| bond | radicals formed | enthalpy of homolysis (kJ/mol) |
| --- | --- | --- |
| O-H | [O]CCCBr + [H] (hydrogen atom) | 440 |
| C-H | OCC[CH]Br + [H] (hydrogen atom) | 416 |
| C-H | OC[CH]CBr + [H] (hydrogen atom) | 404 |
| C-H | O[CH]CCBr + [H] (hydrogen atom) | 398 |
| C-O | [OH] (hydroxyl radical) + [CH2]CCBr | 398 |
| C-C | [CH2]CO + [CH2]Br | 380 |
| C-C | [CH2]O + [CH2]CBr | 356 |
| C-Br | [CH2]CCO + [Br] (bromine atom) | 302 |

NCC#CCC(F)(F)F

| bond | radicals formed | enthalpy of homolysis (kJ/mol) |
| --- | --- | --- |
| C-F | NCC#CC[C](F)F + [F] (fluorine atom) | 535 |
| C-C | [C]#CCN + [CH2]C(F)(F)F | 523 |
| C-C | [CH2]N + [C]#CCC(F)(F)F | 493 |
| N-H | [NH]CC#CCC(F)(F)F + [H] (hydrogen atom) | 425 |
| C-H | NCC#C[CH]C(F)(F)F + [H] (hydrogen atom) | 382 |
| C-C | [CH2]C#CCN + F[C](F)F | 367 |
| C-H | N[CH]C#CCC(F)(F)F + [H] (hydrogen atom) | 341 |
| C-N | [NH2] (amino radical) + [CH2]C#CCC(F)(F)F | 310 |

FC(F)(F)OC=S

| bond | radicals formed | enthalpy of homolysis (kJ/mol) |
| --- | --- | --- |
| C-F | [F] (fluorine atom) + F[C](F)OC=S | 526 |
| C-O | [O]C(F)(F)F + [CH]=S | 400 |
| C-H | FC(F)(F)O[C]=S + [H] (hydrogen atom) | 399 |
| C-O | F[C](F)F + [O]C=S | 306 |

CC(=O)ON=C[N+](=O)[O-]

| bond | radicals formed | enthalpy of homolysis (kJ/mol) |
| --- | --- | --- |
| C-H | CC(=O)ON=[C][N+](=O)[O-] + [H] (hydrogen atom) | 457 |
| C-H | [CH2]C(=O)ON=C[N+](=O)[O-] + [H] (hydrogen atom) | 413 |
| C-C | [CH3] (methyl radical) + O=[C]ON=C[N+](=O)[O-] | 397 |
| C-O | C[C]=O (acetyl radical) + [O]N=C[N+](=O)[O-] | 292 |
| C-N | [CH]=NOC(C)=O + O=[N+][O-] | 239 |
| N-O | CC([O])=O + [N]=C[N+](=O)[O-] | 214 |